Calculated positions (Å) and forces (meV/Å, ±9), a distorted molecule. Atoms in the order of the SMILES, hydrogens last

C=C(C)[C@@H](O)/C=C/C(=O)Cc1ccccc1

Energy above the relaxed shape: 5480 meV

atom	x (Å)	y (Å)	z (Å)	Fx (meV/Å)	Fy (meV/Å)	Fz (meV/Å)
C1	-1.707	1.808	-2.809	1700	-1942	919
C2	-1.131	0.608	-2.224	-7503	5585	-2045
C3	0.184	0.345	-2.440	5696	-613	3900
C4	-2.106	-0.283	-1.475	140	3351	1927
O5	-2.305	-1.459	-2.014	-1000	-4653	-6736
C6	-1.529	-0.617	-0.100	-7959	10300	1569
C7	-1.967	0.286	0.952	2713	-4971	-1885
C8	-1.438	0.028	2.295	241	632	1407
O9	-1.781	0.671	3.280	-837	667	-320
C10	-0.365	-0.947	2.581	2405	-3207	-2763
C11	1.061	-0.507	1.746	-5313	-2895	4382
C12	1.706	-1.532	1.060	-3964	-457	873
C13	2.761	-1.102	0.437	8100	1481	-2672
C14	3.309	0.222	0.665	-81	1387	599
C15	2.565	1.180	1.531	4751	-1840	-3687
C16	1.465	0.726	2.150	562	367	-1477
H17	-2.826	2.119	-2.673	2483	-534	-329
H18	-0.890	2.430	-3.383	-2264	-853	1023
H19	0.824	1.045	-2.911	-86	688	-1419
H20	0.405	-0.653	-2.682	408	-1325	-649
H21	0.725	0.472	-1.373	-955	-706	-1533
H22	-3.111	0.280	-1.407	1536	-375	318
H23	-2.437	-1.434	-3.107	477	246	4447
H24	-0.903	-1.310	-0.025	5244	-5549	827
H25	-2.788	0.938	0.892	-656	913	-491
H26	-0.585	-2.023	2.131	154	2088	916
H27	-0.192	-1.097	3.669	-106	535	-856
H28	1.278	-2.543	0.859	264	1088	585
H29	3.506	-1.812	-0.101	-1634	1153	614
H30	4.363	0.598	0.256	-2630	-1179	667
H31	3.049	2.144	1.529	-422	307	700
H32	0.957	1.446	2.706	-1460	311	1189